## Dissociation curves, computed (isolated molecules, molecules kept rigid in the shapes that they have in contact, zero with the same shapes far apart, machine-learned potential, ±0.4 kJ/mol)

### N[SiH2]CCCO and CO, N···H

distance (Å),interaction energy (kJ/mol)
1.53,-26
1.73,-49
1.93,-54
2.13,-51
2.33,-45
2.63,-34
2.93,-24
3.43,-13
3.93,-7
4.93,-2
5.93,-1
7.93,0

### OCC/C=N/O and CO, H···O

distance (Å),interaction energy (kJ/mol)
1.56,-10
1.76,-31
1.96,-36
2.16,-33
2.36,-28
2.66,-21
2.96,-14
3.46,-8
3.96,-4
4.96,-1
5.96,0
7.96,0

### CC(=O)/C=C/[SiH3] and FC(F)F, O···C

distance (Å),interaction energy (kJ/mol)
2.64,-7
2.84,-17
3.04,-19
3.24,-18
3.44,-15
3.74,-12
4.04,-9
4.54,-6
5.04,-4
6.04,-2
7.04,-1
9.04,-1

### CO and CNC, H···N

distance (Å),interaction energy (kJ/mol)
1.48,-10
1.68,-30
1.88,-34
2.08,-32
2.28,-28
2.58,-21
2.88,-15
3.38,-9
3.88,-5
4.88,-2
5.88,-1
7.88,0

### C=C(C)[C@@H](O)S and F, O···H

distance (Å),interaction energy (kJ/mol)
1.31,-4
1.51,-32
1.71,-37
1.91,-35
2.11,-29
2.41,-21
2.71,-15
3.21,-8
3.71,-5
4.71,-2
5.71,-1
7.71,0

### C[NH3+] and Oc1ccccc1, H···O

distance (Å),interaction energy (kJ/mol)
1.33,-44
1.53,-79
1.73,-87
1.93,-83
2.13,-75
2.43,-61
2.73,-50
3.23,-36
3.73,-27
4.73,-16
5.73,-11
7.73,-6